A distorted molecule: computed positions (Å) and forces (eV/Å, ±0.009); atoms in the order of the SMILES, hydrogens last

CC(C)(C)/C=C\c1ccc(Cl)cc1

Energy above the relaxed shape: 0.373 eV

28
positions, forces
C 1.668 -0.294 2.795 0.333 -0.709 -0.061
C 0.918 -0.584 1.481 -0.249 0.130 -0.562
C 1.612 0.258 0.331 -0.185 -2.491 1.330
C 1.000 -2.089 1.140 1.860 0.883 -0.267
C -0.569 -0.264 1.702 0.694 1.034 -1.914
C -1.467 0.266 0.832 1.530 -0.897 0.100
C -1.333 0.524 -0.631 -0.261 1.810 0.776
C -1.407 1.868 -1.106 -0.120 -1.034 0.623
C -1.347 2.136 -2.452 0.288 -0.865 -0.881
C -1.187 1.070 -3.384 -0.539 0.160 2.017
Cl -1.113 1.449 -5.041 0.086 -0.104 -0.556
C -1.179 -0.252 -2.895 0.611 0.745 -2.406
C -1.236 -0.486 -1.552 0.082 -0.816 0.806
H 2.740 -0.608 2.679 -0.889 0.494 0.170
H 1.244 -0.893 3.628 0.180 0.379 -0.397
H 1.588 0.772 3.046 0.203 -0.293 0.005
H 2.674 0.015 0.355 0.037 0.013 -0.025
H 1.492 1.274 0.523 -0.273 1.777 0.124
H 1.223 -0.026 -0.624 -0.211 0.073 -0.558
H 0.548 -2.292 0.182 -0.233 -0.107 -0.214
H 2.081 -2.366 1.073 -0.735 0.063 -0.004
H 0.563 -2.688 1.902 -0.513 -0.523 0.606
H -0.902 -0.394 2.698 -0.345 -0.211 0.921
H -2.412 0.463 1.253 -1.146 0.318 0.280
H -1.534 2.686 -0.404 0.068 -0.155 -0.044
H -1.407 3.151 -2.790 0.018 0.233 -0.268
H -1.030 -1.064 -3.617 -0.228 0.323 0.418
H -1.181 -1.497 -1.187 -0.064 -0.228 -0.018

Bond to hydrogen, length, relaxed length, force on H away from its neighbour:
C1–H14 1.123 1.089 -1.004
C1–H15 1.110 1.091 -0.571
C1–H16 1.098 1.092 -0.298
C3–H17 1.090 1.091 0.033
C3–H18 1.041 1.091 1.789
C3–H19 1.070 1.088 0.556
C4–H20 1.079 1.089 0.308
C4–H21 1.118 1.092 -0.726
C4–H22 1.063 1.091 0.940
C5–H23 1.058 1.087 1.001
C6–H24 1.053 1.086 1.200
C8–H25 1.085 1.081 -0.153
C9–H26 1.071 1.080 0.304
C12–H27 1.097 1.081 -0.545
C13–H28 1.076 1.080 0.205